Computed electron affinities of radicals (isolated molecules, 298.15 K, from a machine-learned potential, ±2 kJ/mol)

{"radical": "[O]C1CCCCCCC1", "anion": "[O-]C1CCCCCCC1", "electron_affinity_kj_per_mol": 188.3}
{"radical": "[O]C1CCCCCC1", "anion": "[O-]C1CCCCCC1", "electron_affinity_kj_per_mol": 188.7}
{"radical": "OC1CCC([S])CC1O", "anion": "OC1CCC([S-])CC1O", "electron_affinity_kj_per_mol": 228.6}
{"radical": "[O]C1CCCC1C(F)F", "anion": "[O-]C1CCCC1C(F)F", "electron_affinity_kj_per_mol": 232.2}
{"radical": "[O]C1CCC(S)CC1O", "anion": "[O-]C1CCC(S)CC1O", "electron_affinity_kj_per_mol": 258.0}
{"radical": "[O]C1CC(S)CCC1O", "anion": "[O-]C1CC(S)CCC1O", "electron_affinity_kj_per_mol": 259.5}